Deprotonation enthalpies (computed, isolated molecules, 298.15 K, ±0.02 eV)

CC(C)COC(=O)CO

ion formed: atom; deprotonation enthalpy (eV)
- CC(C)COC(=O)C[O-]: O; 15.974
- CC(C)COC(=O)[CH-]O: C; 16.017

C#Cc1cnccc1Cc1ccccc1

- [C-]#Cc1cnccc1Cc1ccccc1: C; 15.717